Distorted molecules, calculated positions (Å) and forces (eV/Å, ±0.009). Atoms in the order of the SMILES, hydrogens last

# C#C[C@@H]1CC[C@@H](N)C1=O

Energy above the relaxed shape: 1.709 eV

{"atoms": ["C", "C", "C", "C", "C", "C", "N", "C", "O", "H", "H", "H", "H", "H", "H", "H", "H", "H"],
 "positions": [[-1.84, 2.319, -1.921], [-1.175, 1.382, -1.557], [-0.392, 0.252, -1.086], [-1.154, -0.787, -0.248], [-0.06, -1.43, 0.61], [0.785, -0.236, 1.045], [2.126, -0.466, 1.168], [0.789, 0.652, -0.189], [1.619, 1.486, -0.434], [-2.417, 3.146, -2.251], [0.069, -0.248, -1.945], [-1.883, -0.278, 0.383], [-1.689, -1.5, -0.869], [-0.457, -1.998, 1.448], [0.564, -2.095, 0.011], [0.205, 0.334, 1.789], [2.717, 0.285, 1.303], [2.179, -0.752, 2.448]],
 "forces": [[-0.005, 0.004, 0.004], [-0.008, -0.011, -0.014], [0.015, -0.007, -0.211], [-0.001, 0.05, -0.006], [-0.005, -0.011, 0.045], [-2.268, 1.493, -2.063], [2.051, -4.803, 7.566], [-1.209, 0.554, -0.672], [-0.117, -0.081, 0.014], [-0.003, 0.007, 0.0], [-0.031, 0.002, -0.009], [-0.013, 0.008, 0.0], [0.001, -0.006, 0.015], [-0.012, -0.001, 0.012], [0.007, 0.018, -0.001], [0.395, -0.057, 0.307], [0.908, 2.609, -0.482], [0.295, 0.232, -4.505]]}

# COc1ccc(/C=C\c2ccc(C)cc2)cc1

Energy above the relaxed shape: 0.707 eV

{"atoms": ["C", "O", "C", "C", "C", "C", "C", "C", "C", "C", "C", "C", "C", "C", "C", "C", "C", "H", "H", "H", "H", "H", "H", "H", "H", "H", "H", "H", "H", "H", "H", "H", "H"],
 "positions": [[-0.031, 2.57, 4.83], [-0.209, 1.359, 4.191], [0.457, 1.206, 3.008], [1.282, 2.212, 2.39], [1.871, 1.928, 1.172], [1.709, 0.69, 0.507], [2.34, 0.513, -0.741], [1.907, -0.146, -1.837], [0.618, -0.773, -2.062], [-0.602, -0.097, -1.636], [-1.816, -0.691, -1.915], [-1.912, -1.915, -2.639], [-3.293, -2.495, -2.892], [-0.775, -2.469, -3.088], [0.447, -1.93, -2.813], [0.892, -0.265, 1.12], [0.299, 0.008, 2.325], [-0.369, 3.416, 4.266], [1.042, 2.756, 5.072], [-0.579, 2.509, 5.788], [1.439, 3.153, 2.872], [2.505, 2.717, 0.741], [3.385, 0.928, -0.825], [2.652, -0.284, -2.706], [-0.534, 0.783, -1.119], [-2.718, -0.186, -1.623], [-3.25, -3.164, -3.76], [-4.046, -1.687, -3.131], [-3.617, -3.039, -2.045], [-0.801, -3.414, -3.677], [1.359, -2.38, -3.155], [0.755, -1.18, 0.658], [-0.32, -0.766, 2.831]],
 "forces": [[0.944, 0.524, 1.823], [0.171, -0.83, -0.972], [0.838, 1.279, -0.996], [-1.2, -1.473, 0.923], [0.489, 0.036, -0.206], [-1.015, 1.231, 1.811], [2.284, -0.177, -2.193], [1.738, -0.485, -1.199], [-2.471, 1.079, 0.313], [1.151, -3.279, -1.615], [0.223, -0.324, -0.337], [-2.207, 1.769, 0.946], [0.262, 1.238, -1.49], [0.418, -2.526, -1.354], [1.885, 1.044, 0.609], [0.734, 1.804, 0.327], [-1.154, -1.16, 1.472], [-0.427, 0.396, -0.471], [-0.573, -0.2, -0.115], [0.206, 0.07, -0.58], [0.097, 0.365, 0.068], [-0.284, -0.53, 0.005], [-1.219, -0.319, 0.105], [-1.141, 0.348, 1.471], [0.074, 2.071, 1.14], [-0.286, 0.049, 0.129], [-0.11, 0.045, 0.255], [0.847, -0.84, 0.376], [-0.491, -0.578, 0.85], [-0.097, 0.823, 0.465], [0.152, -0.417, -0.315], [-0.304, -1.661, -0.737], [0.468, 0.629, -0.504]]}

# C[S@@](=O)CO/C=C/Br

Energy above the relaxed shape: 0.859 eV

{"atoms": ["C", "S", "O", "C", "O", "C", "C", "Br", "H", "H", "H", "H", "H", "H", "H"],
 "positions": [[-0.774, 1.199, -1.801], [-1.06, 1.031, -0.039], [-2.524, 1.091, 0.184], [-0.691, -0.763, 0.015], [0.634, -1.078, -0.325], [1.582, -0.921, 0.641], [1.411, -0.387, 1.848], [3.15, -0.275, 3.279], [-1.502, 0.581, -2.323], [-0.914, 2.246, -2.054], [0.245, 0.887, -2.023], [-1.345, -1.23, -0.72], [-0.956, -1.097, 1.018], [2.538, -1.295, 0.308], [0.496, 0.032, 2.23]],
 "forces": [[0.016, 0.009, 0.025], [-0.03, 0.021, -0.013], [0.033, -0.011, 0.001], [-0.12, 0.011, -0.033], [0.038, 0.036, 0.124], [0.675, -0.032, 0.366], [1.635, 0.073, 1.231], [-2.561, -0.2, -2.189], [-0.009, -0.009, -0.005], [-0.001, -0.004, 0.005], [0.003, 0.006, -0.008], [0.026, 0.004, 0.024], [-0.003, -0.015, 0.006], [0.001, -0.009, -0.015], [0.298, 0.12, 0.481]]}